## Conformers (computed, isolated molecules, atoms numbered as in the SMILES, hydrogens last, machine-learned potential, ±0.004 eV)

### C=C[C@@H]1S[C@@H](OC)N[C@H]2[C@H](SC)CCS[C@@]12O

| conformer | shape | relative energy (eV) |
| --- | --- | --- |
| 1 | C1-C2-C3-S4 24°; S4-C5-O6-C7 61°; C9-C10-S11-C12 158°; S15-C16-O17-H36 71° | 0.000 |
| 2 | C1-C2-C3-S4 22°; S4-C5-O6-C7 -70°; C9-C10-S11-C12 -71°; S15-C16-O17-H36 70° | 0.034 |
| 3 | C1-C2-C3-S4 116°; S4-C5-O6-C7 61°; C9-C10-S11-C12 -71°; S15-C16-O17-H36 167° | 0.110 |
| 4 | C1-C2-C3-S4 -125°; S4-C5-O6-C7 60°; C9-C10-S11-C12 48°; S15-C16-O17-H36 37° | 0.131 |

### FC[C@@H]1CN1

| conformer | shape | relative energy (eV) |
| --- | --- | --- |
| 1 | F1-C2-C3-C4 -89° | 0.000 |
| 2 | F1-C2-C3-C4 31° | 0.017 |
| 3 | F1-C2-C3-C4 -88° | 0.054 |

### COC(=O)[C@@H]1C[C@@H]1/C=C\c1ccccc1

| conformer | shape | relative energy (eV) |
| --- | --- | --- |
| 1 | C1-O2-C3-O4 0°; O2-C3-C5-C6 -163°; C6-C7-C8-C9 166°; C8-C9-C10-C11 -143° | 0.000 |
| 2 | C1-O2-C3-O4 1°; O2-C3-C5-C6 -166°; C6-C7-C8-C9 170°; C8-C9-C10-C11 37° | 0.001 |
| 3 | C1-O2-C3-O4 0°; O2-C3-C5-C6 -159°; C6-C7-C8-C9 133°; C8-C9-C10-C11 142° | 0.016 |
| 4 | C1-O2-C3-O4 3°; O2-C3-C5-C6 -160°; C6-C7-C8-C9 -130°; C8-C9-C10-C11 145° | 0.046 |